Deprotonation enthalpies (calculated, gas phase, 298.15 K, from a machine-learned potential, ±2 kJ/mol)

N#Cc1ccc(C(CO)=NO)cc1:

ion formed	atom	deprotonation enthalpy (kJ/mol)
N#Cc1ccc(C(CO)=N[O-])cc1	O	1395

CC(=O)C1CCCC1F:

ion formed	atom	deprotonation enthalpy (kJ/mol)
CC(=O)[C-]1CCCC1F	C	1492
[CH2-]C(=O)C1CCCC1F	C	1508

CC(C)CC(C=O)Oc1ccccc1:

ion formed	atom	deprotonation enthalpy (kJ/mol)
CC(C)C[C-](C=O)Oc1ccccc1	C	1481

O=C(c1cccs1)C1CC1:

ion formed	atom	deprotonation enthalpy (kJ/mol)
O=C(c1cccs1)[C-]1CC1	C	1558

C(=CC1CCCc2nonc2N1)C1CCc2cnccc2C1:

ion formed	atom	deprotonation enthalpy (kJ/mol)
C(=CC1CCCc2nonc2[N-]1)C1CCc2cnccc2C1	N	1489

NC#CCSC1CCC1[N+](=O)[O-]:

ion formed	atom	deprotonation enthalpy (kJ/mol)
NC#CCSC1CC[C-]1[N+](=O)[O-]	C	1457
[NH-]C#CCSC1CCC1[N+](=O)[O-]	N	1475

CSC(C=O)C1C(C=O)N1C=O:

ion formed	atom	deprotonation enthalpy (kJ/mol)
CS[C-](C=O)C1C(C=O)N1C=O	C	1403
CSC(C=O)C1[C-](C=O)N1C=O	C	1491

CS(=O)(=O)CC(N)C(=O)NCC(N)=O:

ion formed	atom	deprotonation enthalpy (kJ/mol)
CS(=O)(=O)CC(N)C(=O)[N-]CC(N)=O	N	1431
CS(=O)(=O)CC(N)C(=O)NCC([NH-])=O	N	1452
CS(=O)(=O)C[C-](N)C(=O)NCC(N)=O	C	1453
CS(=O)(=O)[CH-]C(N)C(=O)NCC(N)=O	C	1474
[CH2-]S(=O)(=O)CC(N)C(=O)NCC(N)=O	C	1477
CS(=O)(=O)CC([NH-])C(=O)NCC(N)=O	N	1498
CS(=O)(=O)CC(N)C(=O)N[CH-]C(N)=O	C	1503

NC(=O)c1ccc(-c2ccccc2)o1:

ion formed	atom	deprotonation enthalpy (kJ/mol)
[NH-]C(=O)c1ccc(-c2ccccc2)o1	N	1482

CCC(C)C(=O)N=[N+]=[N-]:

ion formed	atom	deprotonation enthalpy (kJ/mol)
CC[C-](C)C(=O)N=[N+]=[N-]	C	1496

C=Cc1c(CN)cccc1SC:

ion formed	atom	deprotonation enthalpy (kJ/mol)
C=Cc1c(C[NH-])cccc1SC	N	1606